Conformers (calculated, gas phase, atoms numbered as in the SMILES, hydrogens last, ±0.4 kJ/mol)

CC(C)/C=C\CCl

| conformer | shape | ΔE (kJ/mol) |
| --- | --- | --- |
| 1 | C1-C2-C4-C5 118°; C4-C5-C6-Cl7 114° | 0.00 |
| 2 | C1-C2-C4-C5 -67°; C4-C5-C6-Cl7 -113° | 12.40 |
| 3 | C1-C2-C4-C5 15°; C4-C5-C6-Cl7 89° | 13.47 |

CC(C)/C=C/CO

| conformer | shape | ΔE (kJ/mol) |
| --- | --- | --- |
| 1 | C1-C2-C4-C5 119°; C4-C5-C6-O7 118°; C5-C6-O7-H19 -54° | 0.00 |
| 2 | C1-C2-C4-C5 -120°; C4-C5-C6-O7 121°; C5-C6-O7-H19 -54° | 1.10 |
| 3 | C1-C2-C4-C5 -3°; C4-C5-C6-O7 6°; C5-C6-O7-H19 60° | 3.70 |
| 4 | C1-C2-C4-C5 118°; C4-C5-C6-O7 0°; C5-C6-O7-H19 -180° | 5.02 |
| 5 | C1-C2-C4-C5 118°; C4-C5-C6-O7 -124°; C5-C6-O7-H19 -171° | 5.20 |

CC(C)/C=C\CO

| conformer | shape | ΔE (kJ/mol) |
| --- | --- | --- |
| 1 | C1-C2-C4-C5 -122°; C4-C5-C6-O7 121°; C5-C6-O7-H19 -53° | 0.00 |
| 2 | C1-C2-C4-C5 117°; C4-C5-C6-O7 129°; C5-C6-O7-H19 170° | 4.58 |
| 3 | C1-C2-C4-C5 67°; C4-C5-C6-O7 115°; C5-C6-O7-H19 -52° | 12.39 |

CC(C)/C=C\Cl

| conformer | shape | ΔE (kJ/mol) |
| --- | --- | --- |
| 1 | C1-C2-C4-C5 120° | 0.00 |
| 2 | C1-C2-C4-C5 -25° | 15.07 |

CC(C)/C=C/N(C)C

| conformer | shape | ΔE (kJ/mol) |
| --- | --- | --- |
| 1 | C1-C2-C4-C5 123°; C4-C5-N6-C7 8° | 0.00 |
| 2 | C1-C2-C4-C5 128°; C4-C5-N6-C7 9° | 2.12 |

CC(C)/C=C\N(C)C

| conformer | shape | ΔE (kJ/mol) |
| --- | --- | --- |
| 1 | C1-C2-C4-C5 97°; C4-C5-N6-C7 9° | 0.00 |
| 2 | C1-C2-C4-C5 153°; C4-C5-N6-C7 -154° | 0.33 |